Computed proton affinities (gas phase, 298.15 K, ±0.5 kcal/mol):

O=[N+]([O-])CCCCS

ion formed: atom; proton affinity (kcal/mol)
O=[N+]([O-])CCCC[SH2+]: S; 193.2

NC(=O)NC(=O)O

NC(=[OH+])NC(=O)O: O; 205.3
NC(=O)NC(O)=[OH+]: O; 201.5

C=CCCOCOC

C=CCCOC[OH+]C: O; 201.6
C=CCC[OH+]COC: O; 198.3

CC(=C=O)C1CO1

CC(=C=[OH+])C1CO1: O; 167.6

O=CC1=NCCO1

O=CC1=[NH+]CCO1: N; 213.5
[OH+]=CC1=NCCO1: O; 185.8
O=CC1=NCC[OH+]1: O; 177.1

CC(C)OC(=O)CN

CC(C)OC(=O)C[NH3+]: N; 218.8
CC(C)OC(=[OH+])CN: O; 212.6

COC1CC(=O)NC1=O

COC1CC(=O)NC1=[OH+]: O; 198.4
COC1CC(=[OH+])NC1=O: O; 196.1
C[OH+]C1CC(=O)NC1=O: O; 186.7